Addition of hydrogen cyanide to the carbonyl group with C#N by substituent (calculated, gas phase, 298.15 K, from a machine-learned potential, ±0.03 eV)

substituent	molecule	product	reaction enthalpy (eV)
4-aminophenyl	C=C(C)CC(=O)Cc1ccc(N)cc1	C=C(C)CC(O)(C#N)Cc1ccc(N)cc1	-0.543
trifluoromethoxy	C=C(C)CC(=O)COC(F)(F)F	C=C(C)CC(O)(C#N)COC(F)(F)F	-0.541
ethyl	C=C(C)CC(=O)CCC	C=C(C)CC(O)(C#N)CCC	-0.518
hydroxy	C=C(C)CC(=O)CO	C=C(C)CC(O)(C#N)CO	-0.507
4-cyanophenyl	C=C(C)CC(=O)Cc1ccc(C#N)cc1	C=C(C)CC(O)(C#N)Cc1ccc(C#N)cc1	-0.465
2-hydroxyethyl	C=C(C)CC(=O)CCCO	C=C(C)CC(O)(C#N)CCCO	-0.445
H	C=C(C)CC(C)=O	C=C(C)CC(C)(O)C#N	-0.439